**Computed acidities of O=C(CCO)OCCO (gas phase, 298.15 K, ±0.5 kcal/mol)**

| ion formed | atom | deprotonation enthalpy (kcal/mol) |
| --- | --- | --- |
| O=C(CC[O-])OCCO | O | 352.1 |
| O=C(CCO)OCC[O-] | O | 354.4 |
| O=C([CH-]CO)OCCO | C | 354.5 |